Relaxed molecules, computed positions (Å). Atoms in the order of the SMILES, hydrogens last

CN(C)/C=C/Cc1ccncc1

atom x y z
C1 -2.766 0.358 -1.439
N2 -2.039 -0.890 -1.453
C3 -2.863 -2.047 -1.743
C4 -1.104 -1.070 -0.447
C5 -0.691 -0.164 0.452
C6 0.430 -0.439 1.409
C7 1.647 0.420 1.161
C8 2.293 1.086 2.196
C9 3.418 1.855 1.918
N10 3.936 1.999 0.697
C11 3.310 1.356 -0.294
C12 2.179 0.571 -0.117
H13 -2.069 1.192 -1.493
H14 -3.378 0.474 -0.534
H15 -3.418 0.396 -2.310
H16 -3.638 -2.211 -0.984
H17 -3.348 -1.915 -2.709
H18 -2.236 -2.935 -1.792
H19 -0.658 -2.059 -0.446
H20 -1.126 0.827 0.478
H21 0.101 -0.280 2.438
H22 0.719 -1.490 1.330
H23 1.926 1.015 3.212
H24 3.928 2.383 2.715
H25 3.736 1.482 -1.281
H26 1.711 0.091 -0.966

Bonds of each atom but hydrogen, with their lengths:
C1: N2 1.444, H13 1.088, H14 1.099, H15 1.089
N2: C1 1.444, C3 1.450, C4 1.385
C3: N2 1.450, H16 1.097, H17 1.089, H18 1.088
C4: N2 1.385, C5 1.341, H19 1.085
C5: C4 1.341, C6 1.499, H20 1.083
C6: C5 1.499, C7 1.510, H21 1.092, H22 1.093
C7: C6 1.510, C8 1.390, C12 1.393
C8: C7 1.390, C9 1.391, H23 1.083
C9: C8 1.391, N10 1.334, H24 1.084
N10: C9 1.334, C11 1.337
C11: N10 1.337, C12 1.388, H25 1.082
C12: C7 1.393, C11 1.388, H26 1.082

C4=C5 E: N2 and C6 on opposite sides

CP(C)[C@@H]1C(=O)N[C@H]1[S@](C)=O

atom x y z
C1 0.880 1.829 1.997
P2 0.038 0.253 1.582
C3 -1.708 0.823 1.597
C4 0.358 0.255 -0.234
C5 -0.318 1.332 -1.100
O6 -0.297 2.529 -1.162
N7 -1.044 0.376 -1.775
C8 -0.459 -0.752 -1.081
S9 0.572 -1.797 -2.169
C10 1.080 -2.911 -0.855
O11 1.754 -0.986 -2.537
H12 1.958 1.699 1.914
H13 0.563 2.638 1.340
H14 0.650 2.086 3.031
H15 -2.360 0.054 1.184
H16 -1.846 1.751 1.040
H17 -2.005 0.985 2.633
H18 1.428 0.191 -0.435
H19 -1.640 0.435 -2.584
H20 -1.167 -1.397 -0.556
H21 1.812 -3.586 -1.290
H22 1.530 -2.336 -0.047
H23 0.219 -3.474 -0.500

Bonds of each atom but hydrogen, with their lengths:
C1: P2 1.834, H12 1.089, H13 1.089, H14 1.090
P2: C1 1.834, C3 1.837, C4 1.844
C3: P2 1.837, H15 1.090, H16 1.091, H17 1.090
C4: P2 1.844, C5 1.538, C8 1.549, H18 1.091
C5: C4 1.538, O6 1.199, N7 1.377
O6: C5 1.199
N7: C5 1.377, C8 1.448, H19 1.007
C8: C4 1.549, N7 1.448, S9 1.827, H20 1.092
S9: C8 1.827, C10 1.796, O11 1.480
C10: S9 1.796, H21 1.087, H22 1.089, H23 1.088
O11: S9 1.480

C#Cc1cc[nH]n1

atom x y z
C1 -0.070 -1.488 2.625
C2 -0.069 -0.965 1.539
C3 -0.054 -0.306 0.277
C4 0.324 1.030 0.010
C5 0.164 1.170 -1.346
N6 -0.277 -0.026 -1.801
N7 -0.420 -0.945 -0.838
H8 -0.076 -1.962 3.574
H9 0.659 1.768 0.714
H10 0.323 2.002 -2.007
H11 -0.503 -0.278 -2.745

Bonds of each atom but hydrogen, with their lengths:
C1: C2 1.205, H8 1.061
C2: C1 1.205, C3 1.424
C3: C2 1.424, C4 1.414, N7 1.336
C4: C3 1.414, C5 1.373, H9 1.074
C5: C4 1.373, N6 1.353, H10 1.074
N6: C5 1.353, N7 1.339, H11 1.003
N7: C3 1.336, N6 1.339